Bond lengths and angles of CC(=O)N[C@H]1C[C@H]1/C=C\B(O)O, computed (gas phase, atoms numbered as in the SMILES, hydrogens last):

bond: length (Å)
C1-C2: 1.505
C2=O3: 1.223
C2-N4: 1.354
N4-C5: 1.427
C5-C6: 1.494
C6-C7: 1.506
C7-C8: 1.484
C8=C9: 1.340
C9-B10: 1.569
B10-O11: 1.356
B10-O12: 1.367
C7-C5: 1.512
C1-H13: 1.089
C1-H14: 1.088
C1-H15: 1.086
N4-H16: 1.004
C5-H17: 1.081
C6-H18: 1.078
C6-H19: 1.082
C7-H20: 1.081
C8-H21: 1.086
C9-H22: 1.085
O11-H23: 0.971
O12-H24: 0.960

angle: value (degrees)
C1-C2-O3: 121.7
C1-C2-N4: 116.2
O3-C2-N4: 122.1
C2-N4-C5: 120.7
N4-C5-C6: 118.8
N4-C5-C7: 118.7
C6-C5-C7: 60.1
C5-C6-C7: 60.5
C6-C7-C8: 119.0
C6-C7-C5: 59.3
C8-C7-C5: 119.9
C7-C8-C9: 124.1
C8-C9-B10: 124.5
C9-B10-O11: 123.4